Computed bond lengths and angles of c1cc2c(cn1)CCSC2 (isolated molecules, atoms numbered as in the SMILES, hydrogens last)

bond: length (Å)
C1:C2: 1.384
C2:C3: 1.395
C3:C4: 1.395
C4:C5: 1.398
C5:N6: 1.330
C4-C7: 1.509
C7-C8: 1.518
C8-S9: 1.804
S9-C10: 1.801
N6:C1: 1.337
C10-C3: 1.507
C1-H11: 1.082
C2-H12: 1.082
C5-H13: 1.085
C7-H14: 1.092
C7-H15: 1.093
C8-H16: 1.088
C8-H17: 1.091
C10-H18: 1.092
C10-H19: 1.089

angle: value (degrees)
C2-C1-N6: 123.2
C1-C2-C3: 119.9
C2-C3-C4: 117.7
C2-C3-C10: 118.7
C4-C3-C10: 123.6
C3-C4-C5: 117.4
C3-C4-C7: 124.1
C5-C4-C7: 118.5
C4-C5-N6: 125.4
C5-N6-C1: 116.4
C4-C7-C8: 113.9
C7-C8-S9: 110.9
C8-S9-C10: 95.5
S9-C10-C3: 114.4